Tautomeric equilibria, calculated (isolated molecules, 298.15 K, machine-learned potential, ±0.7 kcal/mol)

tautomer A: tautomer B; ΔH (A to B) (kcal/mol); ΔG (A to B) (kcal/mol)
C=C(O)Oc1ccc(P(=O)(OC)OC)cc1: COP(=O)(OC)c1ccc(OC(C)=O)cc1; -24.5; -25.0